# Calculated bond lengths and angles of CC(=O)O/C=C/CC(C)C (isolated molecules, atoms numbered as in the SMILES, hydrogens last)

bond: length (Å)
C1-C2: 1.497
C2=O3: 1.200
C2-O4: 1.358
O4-C5: 1.385
C5=C6: 1.327
C6-C7: 1.495
C7-C8: 1.532
C8-C9: 1.522
C8-C10: 1.523
C1-H11: 1.088
C1-H12: 1.088
C1-H13: 1.084
C5-H14: 1.079
C6-H15: 1.084
C7-H16: 1.094
C7-H17: 1.094
C8-H18: 1.095
C9-H19: 1.092
C9-H20: 1.089
C9-H21: 1.090
C10-H22: 1.090
C10-H23: 1.090
C10-H24: 1.092

angle: value (degrees)
C1-C2-O3: 126.0
C1-C2-O4: 110.1
O3-C2-O4: 123.9
C2-O4-C5: 117.1
O4-C5-C6: 119.6
C5-C6-C7: 123.0
C6-C7-C8: 113.5
C7-C8-C9: 111.4
C7-C8-C10: 110.0
C9-C8-C10: 110.7